Computed reaction enthalpies from bond strengths (gas phase, 298.15 K, bond dissociation enthalpies in kcal/mol, machine-learned potential, ±0.6 kcal/mol)

COC(=O)CC=Cc1cccc(C)c1 + hydrogen bromide, Br → COC(=O)CC=Cc1cccc(Br)c1 + methane, C
Broken: C-C in COC(=O)CC=Cc1cccc(C)c1 103.2, Br-H in hydrogen bromide, Br 87.2
Formed: C-Br in COC(=O)CC=Cc1cccc(Br)c1 82.1, C-H in methane, C 104.7
ΔH = 190.4 - 186.8 = 3.6 kcal/mol